## Reaction enthalpies from bond strengths, computed (gas phase, 298.15 K, bond dissociation enthalpies in kcal/mol, machine-learned potential, ±0.5 kcal/mol)

C#CCC(CCF)C(C)=O + C → C#CCC(CC)C(C)=O + CF; broken C-C in C#CCC(CCF)C(C)=O 92.1, C-H in C 104.7; formed C-C in C#CCC(CC)C(C)=O 89.9, C-H in CF 101.0; ΔH 196.8 - 190.9 = 5.9 kcal/mol